## Conformers of O=C(Br)CF, calculated (isolated molecules, atoms numbered as in the SMILES, hydrogens last, ±0.1 kcal/mol)

conformer: shape; relative energy (kcal/mol)
1: O1-C2-C4-F5 0°; 0.00
2: O1-C2-C4-F5 180°; 1.57

7
O=C(Br)CF conformer 1, 0.00 kcal/mol
O -0.45 -1.58 0.89
C -0.54 -0.53 0.35
Br -2.26 0.38 0.10
C 0.56 0.31 -0.24
F 1.77 -0.30 -0.07
H 0.36 0.45 -1.30
H 0.56 1.28 0.26

7
O=C(Br)CF conformer 2, 1.57 kcal/mol
O 0.98 1.03 -1.18
C 0.72 0.36 -0.24
Br 2.03 -0.10 1.10
C -0.67 -0.19 -0.00
F -0.78 -0.94 1.13
H -1.35 0.66 0.06
H -0.93 -0.81 -0.87